## Computed tautomers (isolated molecules, 298.15 K, from a machine-learned potential, ±0.6 kcal/mol)

tautomer A: tautomer B | ΔH (A to B) (kcal/mol) | ΔG (A to B) (kcal/mol) | B at equilibrium (%)
C#Cc1ccc(OC(C)=O)cc1CO: C#Cc1ccc(OC(=C)O)cc1CO | 24.8 | 24.9 | <1